Reaction energies (computed, gas phase, 298.15 K, from a machine-learned potential, ±0.7 kcal/mol)

| reaction | ΔH (kcal/mol) | Gibbs energy of reaction (kcal/mol) | log10 K |
| --- | --- | --- | --- |
| CC#CC1C=CCCC1N + O -> CC#CC1C(N)CCCC1O | -12.7 | -1.0 | 0.8 |
| CC#CC1C=CCCC1N + BrBr -> CC#CC1C(N)CCC(Br)C1Br | -28.9 | -17.0 | 12.4 |
| CC#CC1C=CCCC1N + C -> C#CC1C=CCCC1N + CC | 6.8 | 7.0 | -5.1 |
| CC#CC1C=CCCC1N + ClCl -> CC#CC1C=CCC(Cl)C1N + Cl | -31.8 | -31.0 | 22.7 |
| C=Cc1cocc1OC(C)=O + C=CC=C -> CC(=O)Oc1cocc1C1CC=CCC1 | -37.8 | -23.0 | 16.8 |
| C=Cc1cocc1OC(C)=O + C -> C=C + CC(=O)Oc1cocc1C | 6.6 | 5.3 | -3.9 |
| C=Cc1cocc1OC(C)=O + Br -> CC(=O)Oc1cocc1CCBr | -15.2 | -4.8 | 3.5 |
| C=Cc1cocc1OC(C)=O + ClCl -> C=Cc1cocc1OC(=O)CCl + Cl | -22.4 | -21.4 | 15.7 |
| NCc1ccc(C(F)(F)F)o1 + ClCl -> NC(Cl)c1ccc(C(F)(F)F)o1 + Cl | -31.9 | -31.0 | 22.7 |
| NCc1ccc(C(F)(F)F)o1 + ClCl -> NCc1oc(C(F)(F)F)cc1Cl + Cl | -25.7 | -25.3 | 18.5 |
| NCc1ccc(C(F)(F)F)o1 + C -> CN + Cc1ccc(C(F)(F)F)o1 | 3.5 | 1.5 | -1.1 |
| NCc1ccc(C(F)(F)F)o1 + ClCl -> NCc1cc(Cl)c(C(F)(F)F)o1 + Cl | -23.9 | -23.3 | 17.1 |